**Tautomers, calculated (isolated molecules, 298.15 K, ±1.7 kJ/mol)**

| tautomer A | tautomer B | ΔH (A to B) (kJ/mol) | ΔG (A to B) (kJ/mol) | B at equilibrium (%) |
| --- | --- | --- | --- | --- |
| C=CCC(=O)CC(=O)OC | C=CCC(O)=CC(=O)OC | -11.2 | -8.8 | 97 |
| C=CCC(=O)CC(=O)OC | C=CC=C(O)C=C(O)OC | 98.4 | 101.5 | <1 |
| C=CCC(=O)CC1CC1 | CC=CC(O)=CC1CC1 | 12.1 | 14.3 | <1 |
| C=CCC(=O)CC1CC1 | C=CC=C(O)CC1CC1 | 21.6 | 24.9 | <1 |
| C=CCC(=O)CC1CC1 | CC=CC(=O)CC1CC1 | -17.1 | -16.9 | >99 |
| C=CCC(=O)CC1CC1 | C=CCC(O)=CC1CC1 | 35.5 | 37.4 | <1 |
| C=CCC(=O)CC=[N+]=[N-] | C=CCC(=O)C=C[NH+]=[N-] | 119.9 | 122.0 | <1 |
| C=CCC(=O)CC=[N+]=[N-] | C=CCC(O)=CC=[N+]=[N-] | 16.9 | 18.6 | <1 |
| C=CCC(=O)CC=[N+]=[N-] | CC=CC(O)=CC=[N+]=[N-] | -5.5 | -5.6 | 91 |
| C=CCC(=O)CC=[N+]=[N-] | C=CC=C(O)C=C[NH+]=[N-] | 129.7 | 131.8 | <1 |
| C=CCC(=O)CCC | CC=CC(=O)CCC | -17.5 | -18.6 | >99 |
| C=CCC(=O)CCC | C=CC=C(O)CCC | 24.9 | 25.8 | <1 |
| C=CCC(=O)CCC | CC=CC(O)=CCC | 22.5 | 22.4 | <1 |
| C=CCC(=O)CCC | C=CCC(O)=CCC | 42.6 | 42.8 | <1 |
| C=CCC(=O)CCc1ccccc1 | CC=CC(O)=CCc1ccccc1 | 22.0 | 22.1 | <1 |
| C=CCC(=O)CCc1ccccc1 | C=CC=C(O)CCc1ccccc1 | 27.1 | 28.4 | <1 |
| C=CCC(=O)CCc1ccccc1 | C=CCC(O)=CCc1ccccc1 | 43.9 | 43.9 | <1 |
| C=CCC(=O)CCc1ccccc1 | CC=CC(=O)CCc1ccccc1 | -15.4 | -15.4 | >99 |
| C=CCC(=O)CF | C=CC=C(O)CF | 18.6 | 22.4 | <1 |
| C=CCC(=O)CF | CC=CC(O)=CF | 15.0 | 18.8 | <1 |
| C=CCC(=O)CF | C=CCC(O)=CF | 38.0 | 41.3 | <1 |
| C=CCC(=O)CF | CC=CC(=O)CF | -17.3 | -17.3 | >99 |
| C=CCC(=O)CNC(C)=O | C=CCC(=O)CN=C(C)O | 57.2 | 63.4 | <1 |
| C=CCC(=O)CNC(C)=O | C=CCC(O)=CN=C(C)O | 69.2 | 72.3 | <1 |
| C=CCC(=O)CNC(C)=O | C=CC=C(O)CNC(=C)O | 125.1 | 132.6 | <1 |
| C=CCC(=O)CNC(C)=O | C=CCC(O)=CNC(C)=O | 27.5 | 32.8 | <1 |
| C=CCC(=O)CP(=O)(OC)OC | CC=CC(=O)CP(=O)(OC)OC | -18.3 | -19.3 | >99 |
| C=CCC(=O)CP(=O)(OC)OC | C=CC=C(O)CP(=O)(OC)OC | 11.7 | 13.9 | <1 |
| C=CCC(=O)CP(=O)(OC)OC | C=CCC(O)=CP(=O)(OC)OC | 4.5 | 7.6 | 4 |
| C=CCC(=O)CP(=O)(OC)OC | CC=CC(O)=CP(=O)(OC)OC | -20.7 | -17.6 | >99 |